Deprotonation enthalpies of NCC=C(C1CC1)C1CO1 (calculated, isolated molecules, 298.15 K, ±0.02 eV):

{"ion_formed": "[NH-]CC=C(C1CC1)C1CO1", "atom": "N", "deprotonation_enthalpy_ev": 16.856}